Bond lengths and angles (computed, isolated molecules, atoms numbered as in the SMILES, hydrogens last)

C1CN[C@H]2[C@@H](C1)C[C@H]1CCC[C@H]12

bond,length (Å)
C1-C2,1.519
C2-N3,1.458
N3-C4,1.461
C4-C5,1.534
C5-C6,1.525
C5-C7,1.527
C7-C8,1.533
C8-C9,1.534
C9-C10,1.529
C10-C11,1.530
C11-C12,1.537
C6-C1,1.525
C12-C8,1.565
C12-C4,1.543
C1-H13,1.091
C1-H14,1.091
C2-H15,1.090
C2-H16,1.103
N3-H17,1.011
C4-H18,1.101
C5-H19,1.095
C6-H20,1.092
C6-H21,1.094
C7-H22,1.091
C7-H23,1.091
C8-H24,1.091
C9-H25,1.090
C9-H26,1.092
C10-H27,1.090
C10-H28,1.090
C11-H29,1.091
C11-H30,1.092
C12-H31,1.090

angle,value (degrees)
C2-C1-C6,109.6
C1-C2-N3,109.0
C2-N3-C4,112.2
N3-C4-C5,108.8
N3-C4-C12,112.1
C5-C4-C12,103.2
C4-C5-C6,113.8
C4-C5-C7,102.2
C6-C5-C7,116.8
C5-C6-C1,112.1
C5-C7-C8,103.6
C7-C8-C9,115.4
C7-C8-C12,105.1
C9-C8-C12,106.0

C1CN[C@H]2[C@@H](C1)C[C@H]1CCCO[C@H]12

bond,length (Å)
C1-C2,1.521
C2-N3,1.455
N3-C4,1.454
C4-C5,1.529
C5-C6,1.526
C5-C7,1.537
C7-C8,1.542
C8-C9,1.523
C9-C10,1.531
C10-C11,1.534
C11-O12,1.419
O12-C13,1.415
C6-C1,1.527
C13-C8,1.552
C13-C4,1.520
C1-H14,1.091
C1-H15,1.091
C2-H16,1.090
C2-H17,1.103
N3-H18,1.011
C4-H19,1.101
C5-H20,1.094
C6-H21,1.094
C6-H22,1.092
C7-H23,1.090
C7-H24,1.090
C8-H25,1.093
C9-H26,1.090
C9-H27,1.091
C10-H28,1.092
C10-H29,1.090
C11-H30,1.097
C11-H31,1.087
C13-H32,1.098

angle,value (degrees)
C2-C1-C6,110.3
C1-C2-N3,108.7
C2-N3-C4,111.6
N3-C4-C5,108.9
N3-C4-C13,109.9
C5-C4-C13,102.2
C4-C5-C6,112.5
C4-C5-C7,103.0
C6-C5-C7,116.0
C5-C6-C1,112.2
C5-C7-C8,105.6
C7-C8-C9,114.1
C7-C8-C13,105.0
C9-C8-C13,109.3

C1CN[C@H]2[C@@H](C1)C[C@H]1CCOC[C@H]12

bond,length (Å)
C1-C2,1.525
C2-N3,1.455
N3-C4,1.456
C4-C5,1.540
C5-C6,1.526
C5-C7,1.537
C7-C8,1.546
C8-C9,1.532
C9-C10,1.514
C10-O11,1.414
O11-C12,1.417
C12-C13,1.525
C6-C1,1.525
C13-C8,1.554
C13-C4,1.528
C1-H14,1.092
C1-H15,1.093
C2-H16,1.095
C2-H17,1.090
N3-H18,1.010
C4-H19,1.096
C5-H20,1.094
C6-H21,1.092
C6-H22,1.094
C7-H23,1.090
C7-H24,1.092
C8-H25,1.092
C9-H26,1.093
C9-H27,1.092
C10-H28,1.099
C10-H29,1.088
C12-H30,1.098
C12-H31,1.088
C13-H32,1.094

angle,value (degrees)
C2-C1-C6,109.9
C1-C2-N3,113.7
C2-N3-C4,113.3
N3-C4-C5,115.4
N3-C4-C13,112.1
C5-C4-C13,102.1
C4-C5-C6,113.4
C4-C5-C7,104.5
C6-C5-C7,114.8
C5-C6-C1,111.8
C5-C7-C8,106.7
C7-C8-C9,112.1
C7-C8-C13,104.8
C9-C8-C13,113.5